## Vibrations, computed (isolated molecules, harmonic)

### CN[C@H]1CCS[C@H](B(O)O)[C@](NO)(C(C)=O)[C@H]1Cl, C9H18BClN2O4S

Vibrational wavenumbers, cm⁻¹: 45, 48, 69, 98, 102, 108, 128, 146, 169, 178, 187, 202, 216, 233, 247, 261, 269, 284, 304, 326, 344, 347, 391, 403, 434, 458, 472, 520, 546, 584, 609, 628, 661, 668, 676, 712, 759, 779, 809, 840, 862, 876, 888, 912, 953, 994, 997, 1012, 1036, 1041, 1059, 1096, 1103, 1116, 1133, 1152, 1158, 1165, 1183, 1184, 1205, 1246, 1266, 1281, 1282, 1331, 1335, 1351, 1365, 1370, 1376, 1389, 1418, 1459, 1462, 1475, 1476, 1481, 1484, 1500, 1507, 1513, 1537, 1747, 2990, 3032, 3033, 3042, 3047, 3062, 3081, 3088, 3104, 3104, 3128, 3143, 3176, 3451, 3517, 3633, 3785, 3828
Zero-point energy: 7.953 eV
Entropy at 298.15 K (vibrations below 60 cm^-1 counted as 60): 589.7 J/(mol K)
Rotational constants (GHz): 0.380, 0.371, 0.306

### CN[C@H]1CCS[C@H](B(O)O)[C@](NO)(C(C)=O)[C@@H]1Cl, C9H18BClN2O4S

Vibrational wavenumbers, cm⁻¹: 37, 62, 66, 87, 111, 120, 142, 148, 152, 164, 176, 190, 211, 226, 233, 251, 285, 308, 314, 327, 342, 360, 392, 414, 419, 450, 492, 522, 545, 563, 581, 587, 606, 642, 667, 690, 708, 752, 797, 813, 853, 877, 902, 932, 934, 968, 980, 1030, 1032, 1033, 1044, 1054, 1064, 1108, 1138, 1145, 1159, 1163, 1182, 1219, 1227, 1235, 1260, 1285, 1298, 1326, 1350, 1364, 1373, 1394, 1403, 1407, 1417, 1424, 1458, 1462, 1466, 1479, 1487, 1504, 1510, 1532, 1535, 1753, 2998, 3009, 3026, 3034, 3042, 3058, 3077, 3091, 3102, 3122, 3132, 3136, 3167, 3501, 3523, 3702, 3811, 3858
Zero-point energy: 7.942 eV
Entropy at 298.15 K (vibrations below 60 cm^-1 counted as 60): 592.2 J/(mol K)
Rotational constants (GHz): 0.440, 0.330, 0.296

### CN[C@H]1CCS[C@@H](B(O)O)[C@](NO)(C(C)=O)[C@H]1Cl, C9H18BClN2O4S

Vibrational wavenumbers, cm⁻¹: 54, 60, 81, 96, 100, 114, 121, 138, 148, 173, 191, 196, 206, 226, 240, 254, 261, 273, 275, 308, 332, 334, 361, 382, 417, 442, 475, 501, 508, 555, 589, 597, 617, 658, 698, 698, 748, 762, 787, 807, 834, 865, 901, 948, 958, 984, 998, 1008, 1018, 1040, 1049, 1067, 1084, 1138, 1147, 1158, 1168, 1174, 1186, 1196, 1229, 1251, 1262, 1285, 1296, 1321, 1332, 1357, 1372, 1378, 1390, 1396, 1399, 1428, 1459, 1470, 1483, 1488, 1488, 1494, 1504, 1508, 1532, 1779, 3002, 3030, 3031, 3037, 3040, 3062, 3078, 3088, 3117, 3119, 3123, 3126, 3163, 3487, 3497, 3737, 3832, 3850
Zero-point energy: 7.937 eV
Entropy at 298.15 K (vibrations below 60 cm^-1 counted as 60): 596.6 J/(mol K)
Rotational constants (GHz): 0.443, 0.332, 0.288

### CN[C@H]1CCS[C@@H](C(=O)C[C@H]2Cc3nnoc3C2)O1, C12H17N3O3S

Vibrational wavenumbers, cm⁻¹: 14, 20, 39, 65, 81, 89, 113, 128, 157, 185, 203, 219, 228, 246, 271, 279, 318, 348, 368, 418, 454, 469, 477, 517, 519, 538, 615, 646, 674, 680, 698, 724, 740, 749, 791, 829, 851, 858, 884, 897, 948, 978, 997, 1023, 1026, 1035, 1055, 1083, 1097, 1119, 1136, 1157, 1159, 1165, 1181, 1201, 1212, 1228, 1242, 1254, 1259, 1275, 1278, 1317, 1324, 1332, 1338, 1350, 1374, 1390, 1412, 1419, 1434, 1452, 1459, 1462, 1472, 1478, 1494, 1499, 1511, 1513, 1537, 1643, 1773, 2990, 3024, 3024, 3029, 3040, 3042, 3045, 3047, 3066, 3081, 3095, 3102, 3106, 3118, 3132, 3133, 3538
Zero-point energy: 7.941 eV
Entropy at 298.15 K (vibrations below 60 cm^-1 counted as 60): 578.3 J/(mol K)
Rotational constants (GHz): 0.698, 0.147, 0.134

### CN[C@H]1CCS[C@H](F)C1, C6H12FNS

Vibrational wavenumbers, cm⁻¹: 72, 97, 134, 208, 227, 264, 306, 345, 406, 420, 469, 503, 644, 683, 739, 795, 811, 872, 939, 953, 1018, 1020, 1062, 1077, 1115, 1139, 1169, 1181, 1204, 1237, 1276, 1301, 1327, 1341, 1345, 1352, 1403, 1418, 1462, 1473, 1478, 1492, 1498, 1511, 1529, 2938, 2973, 3032, 3042, 3058, 3087, 3088, 3094, 3095, 3117, 3131, 3519
Zero-point energy: 4.928 eV
Entropy at 298.15 K (vibrations below 60 cm^-1 counted as 60): 397.8 J/(mol K)
Rotational constants (GHz): 2.390, 0.918, 0.766

### CN[C@H]1CCS[C@@H](F)C1, C6H12FNS

Vibrational wavenumbers, cm⁻¹: 72, 104, 146, 204, 219, 271, 286, 353, 389, 424, 460, 507, 526, 701, 717, 789, 840, 904, 932, 987, 1036, 1064, 1079, 1097, 1107, 1140, 1149, 1185, 1196, 1252, 1259, 1292, 1306, 1334, 1340, 1381, 1396, 1412, 1462, 1474, 1480, 1494, 1496, 1510, 1529, 2896, 2970, 3021, 3042, 3048, 3049, 3087, 3090, 3109, 3114, 3132, 3524
Zero-point energy: 4.921 eV
Entropy at 298.15 K (vibrations below 60 cm^-1 counted as 60): 398.8 J/(mol K)
Rotational constants (GHz): 2.152, 0.951, 0.696